Calculated addition of hydrogen cyanide to the carbonyl group with C#N by substituent (isolated molecules, 298.15 K, ±0.6 kcal/mol)

substituent,molecule,product,reaction enthalpy (kcal/mol)
formyl,O=CC(C=O)Cc1ccco1,N#CC(O)C(C=O)Cc1ccco1,-16.4
2-furyl,O=CC(Cc1ccco1)c1ccco1,N#CC(O)C(Cc1ccco1)c1ccco1,-14.4
allyl,C=CCC(C=O)Cc1ccco1,C=CCC(Cc1ccco1)C(O)C#N,-14.4
H,O=CCCc1ccco1,N#CC(O)CCc1ccco1,-13.8
methylthio,CSC(C=O)Cc1ccco1,CSC(Cc1ccco1)C(O)C#N,-12.9
isopropyl,CC(C)C(C=O)Cc1ccco1,CC(C)C(Cc1ccco1)C(O)C#N,-12.3
silyl,O=CC([SiH3])Cc1ccco1,N#CC(O)C([SiH3])Cc1ccco1,-11.8